**Tautomers (computed, gas phase, 298.15 K, ±0.013 to 0.04 eV)**

tautomer A	tautomer B	ΔH (A to B) (eV)	ΔG (A to B) (eV)
CC(C)(C)C1CCC(=O)C(F)C1	CC(C)(C)C1CCC(O)=C(F)C1	0.276	0.282
CC(C)(C)C1CCC(=O)C(F)C1	CC(C)(C)C1CC=C(O)C(F)C1	0.296	0.304
CC(=O)Nc1cccc2cnnnc12	C=C(O)N=c1cccc2cn[nH]nc1-2	1.970	1.988
CC(=O)Nc1cccc2cnnnc12	C=C(O)Nc1cccc2cnnnc12	1.091	1.118
CC(=O)Nc1cccc2cnnnc12	CC(=O)N=c1cccc2cn[nH]nc1-2	1.201	1.203
CC(=O)Nc1cccc2cnnnc12	CC(O)=Nc1cccc2cnnnc12	0.591	0.618
ClC1=NOCC1	ClC1=CCON1	0.711	0.710
CC(=O)C1CN(P(C)C)c2nc(Br)sc2C1C(=O)O	C=C(O)C1CN(P(C)C)c2nc(Br)sc2C1=C(O)O	1.236	1.287
CC(=O)C1CN(P(C)C)c2nc(Br)sc2C1C(=O)O	CC(O)=C1CN(P(C)C)c2nc(Br)sc2C1C(=O)O	0.532	0.527
CC(=O)C1CN(P(C)C)c2nc(Br)sc2C1C(=O)O	C=C(O)C1CN(P(C)C)c2nc(Br)sc2C1C(=O)O	0.560	0.571
CC(=O)C1CN(P(C)C)c2nc(Br)sc2C1C(=O)O	CC(O)=C1CN(P(C)C)c2nc(Br)sc2C1=C(O)O	1.118	1.151